# Conformers (calculated, isolated molecules, atoms numbered as in the SMILES, hydrogens last, from a machine-learned potential, ±0.4 kJ/mol)

## C/C=C\OOC

conformer,shape,energy above the lowest (kJ/mol)
1,C2-C3-O4-O5 144°; C3-O4-O5-C6 -95°,0.00
2,C2-C3-O4-O5 -69°; C3-O4-O5-C6 -118°,13.24

## C#CCN[C@H](CF)C(=O)O

conformer,shape,energy above the lowest (kJ/mol)
1,C2-C3-N4-C5 65°; C3-N4-C5-C6 -169°; N4-C5-C6-F7 -65°; N4-C5-C8-O9 8°; C5-C8-O10-H18 -179°,0.00
2,C2-C3-N4-C5 179°; C3-N4-C5-C6 -155°; N4-C5-C6-F7 62°; N4-C5-C8-O9 -165°; C5-C8-O10-H18 -2°; hydrogen bond O10-H···N4 1.93 Å,1.91
3,C2-C3-N4-C5 -66°; C3-N4-C5-C6 -83°; N4-C5-C6-F7 -51°; N4-C5-C8-O9 165°; C5-C8-O10-H18 3°; hydrogen bond O10-H···N4 1.93 Å,2.38
4,C2-C3-N4-C5 62°; C3-N4-C5-C6 35°; N4-C5-C6-F7 57°; N4-C5-C8-O9 160°; C5-C8-O10-H18 9°; hydrogen bond O10-H···N4 1.98 Å,5.00
5,C2-C3-N4-C5 174°; C3-N4-C5-C6 44°; N4-C5-C6-F7 55°; N4-C5-C8-O9 157°; C5-C8-O10-H18 4°; hydrogen bond O10-H···N4 1.96 Å,5.56

## NC(=O)N1C[C@H](CO)CC1=O

conformer,shape,energy above the lowest (kJ/mol)
1,H12-N1-C2-O3 -5°; N1-C2-N4-C5 179°; C5-C6-C7-O8 -177°; C6-C7-O8-H19 176°; hydrogen bond N1-H···O11 1.91 Å,0.00
2,H12-N1-C2-O3 4°; N1-C2-N4-C5 179°; C5-C6-C7-O8 -63°; C6-C7-O8-H19 179°; hydrogen bond N1-H···O11 1.91 Å,0.38
3,H12-N1-C2-O3 -6°; N1-C2-N4-C5 179°; C5-C6-C7-O8 65°; C6-C7-O8-H19 -174°; hydrogen bond N1-H···O11 1.91 Å,0.54
4,H12-N1-C2-O3 175°; N1-C2-N4-C5 180°; C5-C6-C7-O8 180°; C6-C7-O8-H19 -179°; hydrogen bond N1-H···O11 1.91 Å,1.65
5,H12-N1-C2-O3 5°; N1-C2-N4-C5 -179°; C5-C6-C7-O8 61°; C6-C7-O8-H19 -179°; hydrogen bond N1-H···O11 1.91 Å,1.76